Isomers (calculated, gas phase, 298.15 K):

C4H7N3O2S (±0.5 kcal/mol)

isomer,relative enthalpy (kcal/mol)
O=[N+]([O-])NC(=S)NC1CC1,81.3
C=C(C)NC(=S)N[N+](=O)[O-],72.0
CS[C@](N)(C#N)C[N+](=O)[O-],61.8
CSCOC(=O)CN=[N+]=[N-],31.1
C[S@](=O)NC(=O)NCC#N,0.0

C13H13N (±0.6 kcal/mol)

isomer,relative enthalpy (kcal/mol)
C#CC/C(=C\c1ccncc1)C1CC1,51.1
C#C[C@H]1CCC=C1c1ccc(N)cc1,20.3
C1=C[C@H]2C=C(c3ccncc3)[C@@H](C1)C2,0.0

C9H15NO3 (±0.2 kcal/mol)

isomer,relative enthalpy (kcal/mol)
C=CO[C@H](/C=C/OC(C)=O)N(C)C,0.1
C=CO[C@H](/C=C\OC(C)=O)N(C)C,0.0

C13H16N2 (±0.2 kcal/mol)

isomer,relative enthalpy (kcal/mol)
N#Cc1ccc([C@H]2CC[C@@H](CN)C2)cc1,0.1
N#Cc1ccc([C@H]2CC[C@H](CN)C2)cc1,0.0

C13H19NO2 (±0.7 kcal/mol)

isomer,relative enthalpy (kcal/mol)
C=C(C)CC(OC)(OC)c1ccc(N)cc1,0.7
COc1ccc([C@](N)(O)CC2CCC2)cc1,0.0

C14H16N2O2 (±0.8 kcal/mol)

isomer,relative enthalpy (kcal/mol)
CN(C)[C@@H]1C=C[C@H](c2ccc([N+](=O)[O-])cc2)C=C1,83.8
N#CC[C@@H]1CC[C@@H](c2ccc([N+](=O)[O-])cc2)CC1,46.8
C=C[C@H](OC(=O)CN(C)C)c1ccc(C#N)cc1,19.3
COc1ccc([C@](N)(O)Cc2ccncc2)cc1,0.0